**Proton affinities (calculated, gas phase, 298.15 K, ±0.8 kcal/mol)**

O=C(O)C(CC(F)(F)F)Oc1cc(NC(=O)C2(F)CCCN2)[nH]n1

ion formed: atom; proton affinity (kcal/mol)
O=C(O)C(CC(F)(F)F)Oc1cc(NC(=O)C2(F)CCCN2)[nH][nH+]1: N; 222.1
O=C(O)C(CC(F)(F)F)Oc1cc(NC(=O)C2(F)CCC[NH2+]2)[nH]n1: N; 212.0
O=C(O)C(CC(F)(F)F)Oc1cc(NC(=[OH+])C2(F)CCCN2)[nH]n1: O; 203.5
O=C(O)C(CC(F)(F)F)[OH+]c1cc(NC(=O)C2(F)CCCN2)[nH]n1: O; 186.7

O=C(O)C(CS(=O)(=O)c1cnn(C(=O)O)c1C(F)S)c1nnsn1

O=C(O)C(CS(=O)(=O)c1c[nH+]n(C(=O)O)c1C(F)S)c1nnsn1: N; 206.4
O=C(O)C(CS(=O)(=O)c1cnn(C(=O)O)c1C(F)S)c1nsn[nH+]1: N; 205.7
O=C(O)n1ncc(S(=O)(=O)CC(C(O)=[OH+])c2nnsn2)c1C(F)S: O; 203.7
O=C(O)C(CS(=O)(=[OH+])c1cnn(C(=O)O)c1C(F)S)c1nnsn1: O; 201.8
O=C(O)C(CS(=O)(=O)c1cnn(C(=O)O)c1C(F)S)c1nns[nH+]1: N; 197.0
O=C(O)C(CS(=O)(=O)c1cnn(C(O)=[OH+])c1C(F)S)c1nnsn1: O; 196.1
O=C(O)C(CS(=O)(=O)c1cnn(C(=O)O)c1C(F)S)c1n[nH+]sn1: N; 194.0
O=C(O)C(CS(=O)(=O)c1cnn(C(=O)O)c1C(F)[SH2+])c1nnsn1: S; 188.4